**Conformers of COC(=O)CC(=O)C(=O)Cc1ccc(Cl)cc1 (calculated, isolated molecules, atoms numbered as in the SMILES, hydrogens last, ±0.004 eV)**

| conformer | shape | relative energy (eV) |
| --- | --- | --- |
| 1 | C1-O2-C3-O4 0°; O2-C3-C5-C6 16°; C3-C5-C6-O7 101°; C5-C6-C8-O9 -21°; C6-C8-C10-C11 -78° | 0.000 |
| 2 | C1-O2-C3-O4 0°; O2-C3-C5-C6 168°; C3-C5-C6-O7 115°; C5-C6-C8-O9 -10°; C6-C8-C10-C11 87° | 0.045 |
| 3 | C1-O2-C3-O4 0°; O2-C3-C5-C6 174°; C3-C5-C6-O7 122°; C5-C6-C8-O9 -29°; C6-C8-C10-C11 178° | 0.051 |
| 4 | C1-O2-C3-O4 0°; O2-C3-C5-C6 173°; C3-C5-C6-O7 122°; C5-C6-C8-O9 -31°; C6-C8-C10-C11 -179° | 0.051 |